Tautomers (computed, isolated molecules, 298.15 K, ±0.4 kcal/mol)

| tautomer A | tautomer B | ΔH (A to B) (kcal/mol) | ΔG (A to B) (kcal/mol) |
| --- | --- | --- | --- |
| SC=Cc1ccncc1 | S=CCc1ccncc1 | 4.0 | 4.2 |
| S=CC=C1C=CNC=C1 | S=CCc1ccncc1 | -6.7 | -7.0 |
| NN1CCCC=C1O | NN1CCCCC1=O | -21.8 | -22.8 |